# Reaction thermochemistry (computed, isolated molecules, 298.15 K, from a machine-learned potential, ±0.8 kcal/mol)

reaction	type	reaction enthalpy (kcal/mol)
CN(CF)c1ncon1 + ClCl → CN(c1ncon1)C(F)Cl + Cl	chlorination of a saturated carbon	-29.2
CN(CF)c1ncon1 + O[N+](=O)[O-] → CN(CF)c1noc([N+](=O)[O-])n1 + O	nitration of the aromatic ring with nitric acid	-15.7
CN(CF)c1ncon1 + ClCl → FCN(CCl)c1ncon1 + Cl	chlorination of a saturated carbon	-27.9
CN(CF)c1ncon1 + ClCl → CN(CF)c1noc(Cl)n1 + Cl	chlorination of the aromatic ring	-25.5
CN(CN(N)P(C)C)C1(Cl)CN1 + O → CN(CN(N)P(C)C)C1(O)CN1 + Cl	exchange of chlorine for hydroxyl	0.9
CN(CN(N)P(C)C)C1(Cl)CN1 + ClCl → CN(C(Cl)N(N)P(C)C)C1(Cl)CN1 + Cl	chlorination of a saturated carbon	-32.4
CN(CN(N)P(C)C)C1(Cl)CN1 + ClCl → CN(CN(N)P(C)C)C1(Cl)NC1Cl + Cl	chlorination of a saturated carbon	-27.5
CN(CN(N)P(C)C)C1(Cl)CN1 → CN(CN(N)P(C)C)C1=CN1 + Cl	loss of hydrogen chloride	47.8
CN(CN)c1cccc(C(N)=O)c1C=NOC(F)(F)F + ClCl → CN(CN)c1ccc(Cl)c(C(N)=O)c1C=NOC(F)(F)F + Cl	chlorination of the aromatic ring	-27.1
CN(CN)c1cccc(C(N)=O)c1C=NOC(F)(F)F + ClCl → CN(CN)c1cc(Cl)cc(C(N)=O)c1C=NOC(F)(F)F + Cl	chlorination of the aromatic ring	-28.9
CN(CN)c1cccc(C(N)=O)c1C=NOC(F)(F)F + C → C=NOC(F)(F)F + Cc1c(C(N)=O)cccc1N(C)CN	exchange of groups with methane	7.8
CN(CN)c1cccc(C(N)=O)c1C=NOC(F)(F)F + O → CN(CN)c1cccc(C(=O)O)c1C=NOC(F)(F)F + N	hydrolysis of the C(=O)-N bond	2.1
CN(CN)c1nc(NC(=O)N(C)c2nnsn2)nc(C#N)c1N + O → CN(CN)c1nc(NC(=O)O)nc(C#N)c1N + CNc1nnsn1	hydrolysis of the C(=O)-N bond	-1.3
CN(CN)c1nc(NC(=O)N(C)c2nnsn2)nc(C#N)c1N + O → CN(CN)c1nc(NC(=O)N(C)c2nnsn2)nc(C(N)=O)c1N	addition of water to the C≡N bond	-26.9
CN(CN)c1nc(NC(=O)N(C)c2nnsn2)nc(C#N)c1N + ClCl → CN(C(=O)Nc1nc(C#N)c(N)c(N(CN)CCl)n1)c1nnsn1 + Cl	chlorination of a saturated carbon	-32.4
CN(CN)c1nc(NC(=O)N(C)c2nnsn2)nc(C#N)c1N + ClCl → CN(C(=O)Nc1nc(C#N)c(N)c(N(C)C(N)Cl)n1)c1nnsn1 + Cl	chlorination of a saturated carbon	-30.1
CN(CN)c1nncs1 + ClCl → CN(c1nncs1)C(N)Cl + Cl	chlorination of a saturated carbon	-32.8
CN(CN)c1nncs1 + ClCl → CN(CN)c1nnc(Cl)s1 + Cl	chlorination of the aromatic ring	-25.2
CN(CN)c1nncs1 + ClCl → NCN(CCl)c1nncs1 + Cl	chlorination of a saturated carbon	-30.1
CN(CN)c1nncs1 + O[N+](=O)[O-] → CN(CN)c1nnc([N+](=O)[O-])s1 + O	nitration of the aromatic ring with nitric acid	-22.6
CN(CNC(=O)c1ncno1)C(=O)c1conn1 + C → CN(C=O)CNC(=O)c1ncno1 + Cc1conn1	exchange of groups with methane	3.9
CN(CNC(=O)c1ncno1)C(=O)c1conn1 + ClCl → CN(CNC(=O)c1nc(Cl)no1)C(=O)c1conn1 + Cl	chlorination of the aromatic ring	-24.9
CN(CNC(=O)c1ncno1)C(=O)c1conn1 + O[N+](=O)[O-] → CN(CNC(=O)c1ncno1)C(=O)c1nnoc1[N+](=O)[O-] + O	nitration of the aromatic ring with nitric acid	-12.8
CN(CNC(=O)c1ncno1)C(=O)c1conn1 + ClCl → CN(CNC(=O)c1ncno1)C(=O)c1nnoc1Cl + Cl	chlorination of the aromatic ring	-22.9
CN(CNO)c1nnoc1S + ClCl → ONCN(CCl)c1nnoc1S + Cl	chlorination of a saturated carbon	-32.3
CN(CNO)c1nnoc1S + ClCl → CN(c1nnoc1S)C(Cl)NO + Cl	chlorination of a saturated carbon	-30.2
CN(CNc1nnon1)CC(C)(C)C + ClCl → CN(CNc1nnon1)CC(C)(C)CCl + Cl	chlorination of a saturated carbon	-30.3
CN(CNc1nnon1)CC(C)(C)C + ClCl → CC(C)(C)CN(CCl)CNc1nnon1 + Cl	chlorination of a saturated carbon	-34.8
CN(CNc1nnon1)CC(C)(C)C + C → CC + CC(C)CN(C)CNc1nnon1	exchange of groups with methane	3.8
CN(CNc1nnon1)CC(C)(C)C + C → CC(C)C + CCN(C)CNc1nnon1	exchange of groups with methane	4.3